**Vibrations (computed, isolated molecules, harmonic)**

c1[nH]nc2c1CCNC2, C6H9N3:

Vibrational wavenumbers, cm⁻¹: 110, 210, 300, 327, 379, 458, 497, 521, 648, 677, 683, 730, 800, 815, 873, 943, 965, 974, 997, 1070, 1112, 1151, 1165, 1195, 1221, 1242, 1300, 1331, 1346, 1372, 1382, 1424, 1483, 1486, 1490, 1498, 1500, 1522, 1616, 3022, 3038, 3038, 3071, 3097, 3104, 3261, 3509, 3692
Zero-point energy: 96.7 kcal/mol
Entropy at 298.15 K (vibrations below 60 cm^-1 counted as 60): 346.0 J/(mol K)
Rotational constants (GHz): 3.479, 1.529, 1.108

c1[nH]nc2c1N[C@H]1CCC[C@H]1[C@@H](SC1CCCC1)C2, C15H23N3S:

Vibrational wavenumbers, cm⁻¹: 3, 23, 42, 59, 73, 86, 105, 145, 161, 186, 224, 233, 248, 297, 333, 350, 364, 402, 419, 458, 473, 479, 600, 614, 625, 632, 654, 698, 724, 754, 761, 773, 785, 819, 823, 850, 852, 862, 905, 911, 913, 927, 943, 951, 960, 967, 977, 990, 1001, 1028, 1050, 1067, 1068, 1071, 1113, 1117, 1152, 1165, 1167, 1207, 1211, 1212, 1227, 1232, 1234, 1240, 1261, 1269, 1281, 1297, 1298, 1300, 1313, 1326, 1328, 1331, 1341, 1343, 1345, 1351, 1358, 1369, 1392, 1400, 1415, 1470, 1480, 1489, 1490, 1492, 1500, 1500, 1502, 1518, 1525, 1562, 1633, 2986, 3010, 3032, 3039, 3040, 3047, 3050, 3055, 3055, 3067, 3068, 3077, 3091, 3092, 3104, 3108, 3109, 3111, 3121, 3127, 3261, 3553, 3696
Zero-point energy: 232.1 kcal/mol
Entropy at 298.15 K (vibrations below 60 cm^-1 counted as 60): 565.3 J/(mol K)
Rotational constants (GHz): 0.509, 0.232, 0.173

c1[nH]nc2c1SCCC[C@H]1CCNCC[C@@H]21, C12H19N3S:

Vibrational wavenumbers, cm⁻¹: 75, 95, 100, 125, 159, 176, 196, 222, 263, 272, 302, 347, 353, 367, 414, 441, 452, 493, 507, 519, 555, 585, 653, 662, 707, 747, 776, 779, 822, 826, 854, 886, 895, 921, 926, 952, 984, 1008, 1038, 1048, 1058, 1071, 1078, 1100, 1111, 1117, 1147, 1181, 1184, 1208, 1217, 1235, 1263, 1271, 1278, 1286, 1298, 1318, 1329, 1342, 1357, 1365, 1372, 1379, 1392, 1395, 1404, 1416, 1427, 1462, 1476, 1489, 1491, 1493, 1497, 1500, 1504, 1513, 1517, 1564, 2985, 3003, 3014, 3022, 3028, 3030, 3032, 3034, 3042, 3060, 3060, 3065, 3075, 3084, 3097, 3100, 3270, 3539, 3686
Zero-point energy: 192.8 kcal/mol
Entropy at 298.15 K (vibrations below 60 cm^-1 counted as 60): 484.8 J/(mol K)
Rotational constants (GHz): 0.765, 0.392, 0.317

c1[nH]nnc1CO[C@H]1CCCOC1, C8H13N3O2:

Vibrational wavenumbers, cm⁻¹: 16, 36, 68, 88, 152, 225, 237, 263, 285, 366, 410, 458, 472, 507, 577, 605, 663, 722, 767, 807, 828, 876, 895, 940, 981, 987, 999, 1039, 1053, 1059, 1061, 1075, 1127, 1147, 1159, 1169, 1194, 1206, 1246, 1256, 1265, 1288, 1300, 1325, 1337, 1345, 1350, 1382, 1396, 1407, 1418, 1442, 1485, 1496, 1502, 1503, 1515, 1523, 1620, 2982, 2985, 2997, 3002, 3032, 3042, 3045, 3088, 3095, 3113, 3120, 3305, 3674
Zero-point energy: 137.8 kcal/mol
Entropy at 298.15 K (vibrations below 60 cm^-1 counted as 60): 450.0 J/(mol K)
Rotational constants (GHz): 2.841, 0.310, 0.291

c1[nH]nnc1COCO[C@H]1CCCCSC1, C10H17N3O2S:

Vibrational wavenumbers, cm⁻¹: 24, 40, 49, 68, 81, 106, 155, 190, 222, 244, 273, 293, 308, 326, 368, 399, 407, 464, 482, 565, 582, 625, 662, 677, 716, 758, 772, 800, 805, 820, 849, 888, 921, 947, 963, 984, 989, 1004, 1023, 1037, 1060, 1067, 1096, 1104, 1129, 1145, 1158, 1166, 1195, 1215, 1231, 1263, 1272, 1280, 1290, 1301, 1323, 1339, 1341, 1366, 1377, 1383, 1390, 1400, 1406, 1408, 1442, 1464, 1470, 1477, 1488, 1489, 1497, 1502, 1510, 1602, 2992, 3012, 3016, 3017, 3035, 3040, 3052, 3064, 3074, 3076, 3080, 3099, 3101, 3121, 3132, 3288, 3665
Zero-point energy: 175.0 kcal/mol
Entropy at 298.15 K (vibrations below 60 cm^-1 counted as 60): 519.3 J/(mol K)
Rotational constants (GHz): 0.653, 0.400, 0.328

c1[nH]nnc1CS[C@H]1CCC[C@H]2CCC[C@H]2CC1, C14H23N3S:

Vibrational wavenumbers, cm⁻¹: 26, 46, 57, 77, 80, 109, 132, 160, 178, 210, 235, 259, 260, 324, 337, 344, 374, 382, 430, 474, 482, 512, 588, 613, 642, 646, 706, 712, 743, 763, 795, 801, 810, 829, 837, 852, 869, 883, 907, 929, 950, 957, 985, 993, 1008, 1036, 1039, 1048, 1056, 1060, 1075, 1099, 1110, 1128, 1136, 1145, 1160, 1178, 1190, 1202, 1235, 1241, 1258, 1260, 1266, 1272, 1284, 1302, 1309, 1314, 1326, 1329, 1332, 1344, 1355, 1358, 1364, 1370, 1386, 1390, 1402, 1406, 1414, 1469, 1480, 1490, 1490, 1492, 1496, 1498, 1501, 1512, 1519, 1597, 3006, 3007, 3018, 3026, 3032, 3034, 3042, 3042, 3048, 3054, 3056, 3059, 3069, 3070, 3072, 3084, 3087, 3089, 3092, 3109, 3128, 3289, 3667
Zero-point energy: 227.6 kcal/mol
Entropy at 298.15 K (vibrations below 60 cm^-1 counted as 60): 548.7 J/(mol K)
Rotational constants (GHz): 0.771, 0.203, 0.194